**Bond lengths and angles, computed (isolated molecules, atoms numbered as in the SMILES, hydrogens last)**

CC(C)N(C)c1ccccc1:

{"bond": "C1-C2", "length_angstrom": 1.521}
{"bond": "C2-C3", "length_angstrom": 1.527}
{"bond": "C2-N4", "length_angstrom": 1.471}
{"bond": "N4-C5", "length_angstrom": 1.448}
{"bond": "N4-C6", "length_angstrom": 1.403}
{"bond": "C6:C7", "length_angstrom": 1.406}
{"bond": "C7:C8", "length_angstrom": 1.385}
{"bond": "C8:C9", "length_angstrom": 1.393}
{"bond": "C9:C10", "length_angstrom": 1.386}
{"bond": "C10:C11", "length_angstrom": 1.393}
{"bond": "C11:C6", "length_angstrom": 1.401}
{"bond": "C1-H12", "length_angstrom": 1.090}
{"bond": "C1-H13", "length_angstrom": 1.090}
{"bond": "C1-H14", "length_angstrom": 1.088}
{"bond": "C2-H15", "length_angstrom": 1.086}
{"bond": "C3-H16", "length_angstrom": 1.090}
{"bond": "C3-H17", "length_angstrom": 1.090}
{"bond": "C3-H18", "length_angstrom": 1.090}
{"bond": "C5-H19", "length_angstrom": 1.087}
{"bond": "C5-H20", "length_angstrom": 1.088}
{"bond": "C5-H21", "length_angstrom": 1.097}
{"bond": "C7-H22", "length_angstrom": 1.080}
{"bond": "C8-H23", "length_angstrom": 1.081}
{"bond": "C9-H24", "length_angstrom": 1.080}
{"bond": "C10-H25", "length_angstrom": 1.081}
{"bond": "C11-H26", "length_angstrom": 1.079}

{"angle": "C1-C2-C3", "value_degrees": 111.7}
{"angle": "C1-C2-N4", "value_degrees": 111.2}
{"angle": "C3-C2-N4", "value_degrees": 112.4}
{"angle": "C2-N4-C5", "value_degrees": 114.6}
{"angle": "C2-N4-C6", "value_degrees": 117.1}
{"angle": "C5-N4-C6", "value_degrees": 116.1}
{"angle": "N4-C6-C7", "value_degrees": 120.3}
{"angle": "N4-C6-C11", "value_degrees": 122.0}
{"angle": "C7-C6-C11", "value_degrees": 117.6}
{"angle": "C6-C7-C8", "value_degrees": 121.1}
{"angle": "C7-C8-C9", "value_degrees": 120.9}
{"angle": "C8-C9-C10", "value_degrees": 118.6}
{"angle": "C9-C10-C11", "value_degrees": 121.0}
{"angle": "C10-C11-C6", "value_degrees": 120.9}

CC(C)N(C)c1ccn(C#Cc2cccc(OC(F)(F)F)c2)n1:

{"bond": "C1-C2", "length_angstrom": 1.521}
{"bond": "C2-C3", "length_angstrom": 1.526}
{"bond": "C2-N4", "length_angstrom": 1.466}
{"bond": "N4-C5", "length_angstrom": 1.453}
{"bond": "N4-C6", "length_angstrom": 1.378}
{"bond": "C6:C7", "length_angstrom": 1.430}
{"bond": "C7:C8", "length_angstrom": 1.364}
{"bond": "C8:N9", "length_angstrom": 1.363}
{"bond": "N9-C10", "length_angstrom": 1.342}
{"bond": "C10#C11", "length_angstrom": 1.207}
{"bond": "C11-C12", "length_angstrom": 1.426}
{"bond": "C12:C13", "length_angstrom": 1.400}
{"bond": "C13:C14", "length_angstrom": 1.388}
{"bond": "C14:C15", "length_angstrom": 1.391}
{"bond": "C15:C16", "length_angstrom": 1.385}
{"bond": "C16-O17", "length_angstrom": 1.400}
{"bond": "O17-C18", "length_angstrom": 1.347}
{"bond": "C18-F19", "length_angstrom": 1.319}
{"bond": "C18-F20", "length_angstrom": 1.333}
{"bond": "C18-F21", "length_angstrom": 1.334}
{"bond": "C16:C22", "length_angstrom": 1.382}
{"bond": "N9:N23", "length_angstrom": 1.374}
{"bond": "N23:C6", "length_angstrom": 1.327}
{"bond": "C22:C12", "length_angstrom": 1.399}
{"bond": "C1-H24", "length_angstrom": 1.089}
{"bond": "C1-H25", "length_angstrom": 1.089}
{"bond": "C1-H26", "length_angstrom": 1.088}
{"bond": "C2-H27", "length_angstrom": 1.089}
{"bond": "C3-H28", "length_angstrom": 1.090}
{"bond": "C3-H29", "length_angstrom": 1.090}
{"bond": "C3-H30", "length_angstrom": 1.090}
{"bond": "C5-H31", "length_angstrom": 1.094}
{"bond": "C5-H32", "length_angstrom": 1.086}
{"bond": "C5-H33", "length_angstrom": 1.086}
{"bond": "C7-H34", "length_angstrom": 1.074}
{"bond": "C8-H35", "length_angstrom": 1.075}
{"bond": "C13-H36", "length_angstrom": 1.080}
{"bond": "C14-H37", "length_angstrom": 1.080}
{"bond": "C15-H38", "length_angstrom": 1.079}
{"bond": "C22-H39", "length_angstrom": 1.079}

{"angle": "C1-C2-C3", "value_degrees": 111.5}
{"angle": "C1-C2-N4", "value_degrees": 111.2}
{"angle": "C3-C2-N4", "value_degrees": 112.5}
{"angle": "C2-N4-C5", "value_degrees": 117.1}
{"angle": "C2-N4-C6", "value_degrees": 116.2}
{"angle": "C5-N4-C6", "value_degrees": 114.5}
{"angle": "N4-C6-C7", "value_degrees": 127.6}
{"angle": "N4-C6-N23", "value_degrees": 120.7}
{"angle": "C7-C6-N23", "value_degrees": 111.6}
{"angle": "C6-C7-C8", "value_degrees": 104.8}
{"angle": "C7-C8-N9", "value_degrees": 107.2}
{"angle": "C8-N9-C10", "value_degrees": 127.3}
{"angle": "C8-N9-N23", "value_degrees": 112.1}
{"angle": "C10-N9-N23", "value_degrees": 120.6}